Isomers, computed (isolated molecules, 298.15 K)

**C13H17N5O2 (±1.3 kJ/mol)**

isomer: enthalpy above the lowest of these (kJ/mol)
N#C[C@@]1(Cc2nccnc2NN)CCCC[C@@H]1C(=O)O: 0
N#C[C@@]1(Cc2nccnc2NN)CCCC[C@H]1C(=O)O: 7

**C10H10FNO (±1 kJ/mol)**

N/C=C\[C@@H](C=O)c1ccc(F)cc1: 0
N/C=C/[C@@H](C=O)c1ccc(F)cc1: 12

**C12H19N3 (±3 kJ/mol)**

CC[C@@H]1CC[C@H](CNc2ccncn2)C1: 0
NCN1CCN(Cc2ccccc2)CC1: 81
c1cnnc(NCC2CCCCCC2)c1: 116

**C2H7BO2S (±1.2 kJ/mol)**

CBS(C)(=O)=O: 0
C[S@@](=O)BCO: 67

**C9H8F4O2S (±1.1 kJ/mol)**

Fc1ccoc1S[C@@H]1CC[C@H]1OC(F)(F)F: 0
Fc1ccoc1S[C@@H]1CC[C@@H]1OC(F)(F)F: 11

**C12H19N3O6 (±4 kJ/mol)**

CC(=O)N[C@@H]1[C@H](C(=O)O)OCC[C@H]1/C(=C/[N+](=O)[O-])N(C)C: 0
NC[C@@H]1N[C@@H](C(=O)C2([N+](=O)[O-])CCOCC2)[C@@H](C=O)[C@@H]1O: 62